**Isomers of C6H9N3O2 (computed, isolated molecules, 298.15 K, ±0.9 kJ/mol)**

isomer	enthalpy above the lowest of these (kJ/mol)
CCOc1c[nH]c(/C=N\O)n1	0.0
CCOc1c[nH]c(/C=N/O)n1	6.3